Electron affinities of radicals, computed (isolated molecules, 298.15 K, ±3 kJ/mol):

{"radical": "Cc1ccc(CC(C[O])C2CCC2)cc1", "anion": "Cc1ccc(CC(C[O-])C2CCC2)cc1", "electron_affinity_kj_per_mol": 207}